# Electron affinities of radicals, computed (isolated molecules, 298.15 K, ±0.4 kcal/mol)

| radical | anion | electron affinity (kcal/mol) |
| --- | --- | --- |
| CC(C)C[S] | CC(C)C[S-] | 46.4 |
| N#Cc1cccc([S])c1 | N#Cc1cccc([S-])c1 | 67.3 |
| CC(C)[CH]C(=O)OCO | CC(C)[CH-]C(=O)OCO | 46.1 |
| CC(C)CCCCC[NH] | CC(C)CCCCC[NH-] | 20.4 |
| [C]#Cc1cc(S)ccn1 | [C-]#Cc1cc(S)ccn1 | 81.4 |
| C#Cc1cc([S])ccn1 | C#Cc1cc([S-])ccn1 | 70.0 |
| C[CH]C(=O)CCF | C[CH-]C(=O)CCF | 43.9 |
| CCC(=O)[CH]CF | CCC(=O)[CH-]CF | 50.5 |
| [NH]Nc1cc[nH]n1 | [NH-]Nc1cc[nH]n1 | 6.6 |
| N[N]c1cc[nH]n1 | N[N-]c1cc[nH]n1 | 16.0 |
| NNC1=N[N]C=C1 | NNc1cc[n-]n1 | 54.5 |